Computed deprotonation enthalpies (gas phase, 298.15 K, from a machine-learned potential, ±0.5 kcal/mol):

ON=Cc1ncn[nH]1

ion formed,atom,deprotonation enthalpy (kcal/mol)
ON=Cc1ncn[n-]1,N,329.5
[O-]N=Cc1ncn[nH]1,O,337.3

NCC(=O)CC(F)(F)F

ion formed,atom,deprotonation enthalpy (kcal/mol)
NCC(=O)[CH-]C(F)(F)F,C,345.0
N[CH-]C(=O)CC(F)(F)F,C,353.8
[NH-]CC(=O)CC(F)(F)F,N,374.9